# Bond dissociation enthalpies, calculated (isolated molecules, 298.15 K, some bonds left out, from a machine-learned potential, ±0.5 kcal/mol)

## O=CCCCCP(=O)(O)O

bond: radicals formed, bond dissociation enthalpy (kcal/mol)
C-C: [CH]=O (formyl radical) + [CH2]CCCP(=O)(O)O, 85.8
C-C: [CH2]C=O + [CH2]CCP(=O)(O)O, 85.2
C-C: [CH2]CC=O + [CH2]CP(=O)(O)O, 90.8
C-C: [CH2]CCC=O + [CH2]P(=O)(O)O, 92.0
C-P: [CH2]CCCC=O + O=[P](O)O, 94.6
O-P: O=CCCCC[P](=O)O + [OH] (hydroxyl radical), 122.6
C-H: O=C[CH]CCCP(=O)(O)O + [H] (hydrogen atom), 90.4
C-H: O=CC[CH]CCP(=O)(O)O + [H] (hydrogen atom), 95.3
C-H: O=CCC[CH]CP(=O)(O)O + [H] (hydrogen atom), 95.8
C-H: O=CCCC[CH]P(=O)(O)O + [H] (hydrogen atom), 96.5
O-H: [O]P(=O)(O)CCCCC=O + [H] (hydrogen atom), 116.7

## C=CN1CCC(N)CC1

C-N: [CH]=C (vinyl radical) + NC1CC[N]CC1, 97.3
C-N: C=CN1CC[CH]CC1 + [NH2] (amino radical), 87.0
C-H: [CH]=CN1CCC(N)CC1 + [H] (hydrogen atom), 113.5
C-H: C=[C]N1CCC(N)CC1 + [H] (hydrogen atom), 107.0
C-H: C=CN1[CH]CC(N)CC1 + [H] (hydrogen atom), 91.1
C-H: C=CN1C[CH]C(N)CC1 + [H] (hydrogen atom), 101.0
C-H: C=CN1CC[C](N)CC1 + [H] (hydrogen atom), 91.4
N-H: C=CN1CCC([NH])CC1 + [H] (hydrogen atom), 100.8